Torsional energies of C=C(C)C(=C)C1CC1, computed (gas phase, the rest relaxed at each angle, atoms numbered as in the SMILES, hydrogens last, ±0.4 kJ/mol)

C1-C2-C4-C5 angle (degrees)	torsional energy (kJ/mol)
-150	5
-120	17
-90	17
-60	11
-30	11
0	18
30	11
60	11
90	17
120	17
150	5
180	0